## Geometry, computed (isolated molecules, Å, at the energy minimum)

### CS[N@]1C[C@H]1c1ccc(F)cc1, C9H10FNS

22
CS[N@]1C[C@H]1c1ccc(F)cc1 C9H10FNS
C -2.559 -2.323 -0.959
S -2.157 -1.172 -2.269
N -1.423 0.036 -1.275
C -0.647 1.002 -2.056
C 0.056 -0.007 -1.223
C 0.686 0.345 0.072
C 0.016 1.129 1.012
C 0.621 1.464 2.216
C 1.902 1.006 2.465
F 2.491 1.328 3.629
C 2.595 0.224 1.560
C 1.973 -0.105 0.360
H -3.179 -1.833 -0.214
H -1.656 -2.718 -0.498
H -3.114 -3.138 -1.420
H -0.618 0.873 -3.131
H -0.715 2.021 -1.701
H 0.516 -0.823 -1.766
H -0.992 1.459 0.802
H 0.115 2.066 2.957
H 3.591 -0.117 1.796
H 2.498 -0.719 -0.359

Rotational constants (GHz): 2.201, 0.351, 0.345

### CS[N@]1C[C@@H]1c1ccc(F)cc1, C9H10FNS

22
CS[N@]1C[C@@H]1c1ccc(F)cc1 C9H10FNS
C 2.281 0.938 1.453
S 1.047 -0.077 2.257
N -0.276 1.022 2.085
C -1.575 0.340 2.147
C -1.128 0.885 0.849
C -0.724 0.066 -0.317
C -0.367 0.737 -1.490
C 0.049 0.047 -2.622
C 0.105 -1.333 -2.562
F 0.507 -2.013 -3.648
C -0.245 -2.036 -1.425
C -0.660 -1.328 -0.303
H 3.237 0.436 1.586
H 2.067 1.031 0.390
H 2.314 1.918 1.921
H -1.560 -0.735 2.274
H -2.334 0.858 2.715
H -1.517 1.858 0.579
H -0.416 1.817 -1.516
H 0.325 0.559 -3.531
H -0.191 -3.114 -1.425
H -0.937 -1.877 0.584

Rotational constants (GHz): 1.588, 0.484, 0.454

### C[Si](C)(C)[C@H]1C[N@@]1CC#N, C7H14N2Si

24
C[Si](C)(C)[C@H]1C[N@@]1CC#N C7H14N2Si
C -2.395 0.143 1.040
Si -0.926 0.040 -0.109
C -0.542 -1.759 -0.451
C -1.300 0.927 -1.703
C 0.441 0.962 0.799
C 1.251 0.394 1.917
N 1.914 0.851 0.704
C 2.447 -0.224 -0.118
C 2.347 0.117 -1.541
N 2.232 0.367 -2.663
H -2.634 1.179 1.283
H -3.279 -0.301 0.579
H -2.204 -0.384 1.976
H -0.185 -2.288 0.434
H -1.461 -2.253 -0.773
H 0.188 -1.880 -1.251
H -2.163 0.479 -2.198
H -1.531 1.977 -1.519
H -0.454 0.884 -2.390
H 0.170 2.006 0.940
H 1.445 0.982 2.802
H 1.202 -0.678 2.077
H 1.939 -1.183 0.029
H 3.498 -0.360 0.135

Rotational constants (GHz): 1.470, 0.927, 0.724

### C[Si](C)(C)[C@H]1C[N@]1CC(=O)O, C7H15NO2Si

26
C[Si](C)(C)[C@H]1C[N@]1CC(=O)O C7H15NO2Si
C 1.443 -1.782 -0.787
Si -0.250 -1.330 -0.151
C -0.947 -2.698 0.910
C -1.409 -0.944 -1.559
C -0.086 0.204 0.914
C 1.187 0.592 1.593
N 0.778 1.294 0.390
C 0.268 2.640 0.597
C -0.389 3.154 -0.674
O -1.152 4.077 -0.696
O -0.008 2.503 -1.783
H 2.103 -2.104 0.020
H 1.374 -2.602 -1.503
H 1.914 -0.937 -1.291
H -0.290 -2.920 1.751
H -1.072 -3.615 0.332
H -1.924 -2.424 1.311
H -1.058 -0.101 -2.155
H -2.404 -0.693 -1.188
H -1.511 -1.805 -2.223
H -0.977 0.564 1.426
H 1.108 1.140 2.524
H 2.066 -0.028 1.492
H 1.105 3.307 0.816
H -0.453 2.716 1.415
H 0.584 1.790 -1.481

Rotational constants (GHz): 1.563, 0.550, 0.494

### C[Si](C)(C)[C@H]1C[N@@]1CC(=O)O, C7H15NO2Si

26
C[Si](C)(C)[C@H]1C[N@@]1CC(=O)O C7H15NO2Si
C 0.156 0.737 1.936
Si 0.247 -0.772 0.846
C -1.408 -1.637 0.773
C 1.526 -1.960 1.506
C 0.877 -0.313 -0.872
C 0.199 -0.709 -2.143
N 0.305 0.696 -1.799
C -0.927 1.353 -1.395
C -0.624 2.724 -0.810
O -1.415 3.347 -0.158
O 0.594 3.188 -1.109
H 1.101 1.283 1.930
H -0.047 0.437 2.966
H -0.629 1.432 1.635
H -1.371 -2.505 0.113
H -1.673 -1.993 1.770
H -2.219 -0.991 0.435
H 1.248 -2.316 2.499
H 1.632 -2.831 0.857
H 2.502 -1.481 1.586
H 1.963 -0.303 -0.933
H -0.785 -1.156 -2.064
H 0.786 -1.025 -2.994
H -1.526 0.799 -0.671
H -1.543 1.514 -2.282
H 1.030 2.482 -1.621

Rotational constants (GHz): 1.391, 0.643, 0.565

### C[Si](C)(C)[C@H]1C[N@]1[SiH3], C5H15NSi2

23
C[Si](C)(C)[C@H]1C[N@]1[SiH3] C5H15NSi2
C 2.397 1.248 -0.189
Si 0.574 0.866 -0.330
C 0.063 0.804 -2.124
C -0.442 2.128 0.592
C 0.238 -0.815 0.416
C -0.363 -0.978 1.770
N -1.206 -1.124 0.595
Si -1.795 -2.677 0.128
H 2.627 2.216 -0.637
H 2.715 1.280 0.854
H 3.000 0.496 -0.700
H 0.212 1.767 -2.614
H -0.993 0.542 -2.207
H 0.638 0.058 -2.673
H -0.408 3.094 0.086
H -1.484 1.809 0.644
H -0.077 2.274 1.609
H 0.861 -1.657 0.109
H -0.562 -0.103 2.376
H -0.102 -1.872 2.327
H -2.032 -2.667 -1.326
H -3.053 -2.952 0.846
H -0.809 -3.741 0.449

Rotational constants (GHz): 2.336, 0.790, 0.740